Computed positions (Å) and forces (eV/Å, ±0.009), one bond to hydrogen stretched or pressed. Atoms in the order of the SMILES, hydrogens last

| molecule | bond | relaxed length (Å) | length (Å) | force on H, away from its neighbour (eV/Å) | energy above the relaxed shape (eV) |
| --- | --- | --- | --- | --- | --- |
| Cc1ccc(NC(=O)NCN)cc1 | C10–H21 | 1.092 | 1.004 | 3.621 | 0.145 |

Cc1ccc(NC(=O)NCN)cc1

| atom | x (Å) | y (Å) | z (Å) | Fx (eV/Å) | Fy (eV/Å) | Fz (eV/Å) |
| --- | --- | --- | --- | --- | --- | --- |
| C1 | -3.123 | -3.194 | 1.131 | -0.012 | -0.006 | -0.002 |
| C2 | -2.105 | -2.179 | 0.695 | 0.012 | 0.006 | 0.004 |
| C3 | -1.099 | -1.750 | 1.559 | -0.013 | 0.001 | -0.015 |
| C4 | -0.176 | -0.793 | 1.166 | 0.021 | -0.005 | 0.044 |
| C5 | -0.231 | -0.235 | -0.113 | -0.009 | 0.001 | -0.012 |
| N6 | 0.735 | 0.735 | -0.422 | 0.015 | 0.016 | -0.006 |
| C7 | 0.965 | 1.315 | -1.637 | 0.017 | -0.009 | -0.008 |
| O8 | 0.359 | 1.083 | -2.666 | -0.011 | -0.002 | -0.015 |
| N9 | 2.021 | 2.223 | -1.616 | -0.063 | -0.070 | 0.026 |
| C10 | 2.394 | 2.970 | -0.437 | -1.928 | -2.599 | 1.039 |
| N11 | 3.100 | 2.100 | 0.499 | -0.002 | -0.065 | 0.080 |
| C12 | -1.229 | -0.653 | -0.993 | 0.024 | 0.022 | 0.006 |
| C13 | -2.145 | -1.613 | -0.577 | -0.009 | -0.015 | 0.006 |
| H14 | -2.691 | -3.908 | 1.831 | -0.003 | 0.002 | -0.002 |
| H15 | -3.514 | -3.748 | 0.279 | 0.005 | 0.003 | 0.005 |
| H16 | -3.967 | -2.714 | 1.629 | 0.002 | -0.002 | 0.002 |
| H17 | -1.032 | -2.172 | 2.554 | 0.002 | -0.001 | 0.001 |
| H18 | 0.599 | -0.476 | 1.854 | -0.014 | -0.006 | -0.019 |
| H19 | 1.456 | 0.897 | 0.271 | -0.002 | -0.001 | -0.002 |
| H20 | 2.073 | 2.721 | -2.488 | -0.010 | 0.004 | -0.005 |
| H21 | 2.942 | 3.749 | -0.756 | 2.016 | 2.791 | -1.124 |
| H22 | 1.519 | 3.363 | 0.089 | -0.049 | -0.059 | 0.020 |
| H23 | 3.967 | 1.783 | 0.086 | 0.016 | 0.004 | 0.002 |
| H24 | 3.320 | 2.600 | 1.351 | 0.004 | -0.006 | -0.014 |
| H25 | -1.272 | -0.239 | -1.985 | -0.003 | -0.001 | -0.006 |
| H26 | -2.911 | -1.932 | -1.273 | -0.006 | -0.003 | -0.004 |